## Conformers (computed, gas phase, atoms numbered as in the SMILES, hydrogens last, ±0.1 kcal/mol)

### FC(F)[C@@H]1CCC[C@@H]2COC[C@@H]21

| conformer | shape | relative energy (kcal/mol) |
| --- | --- | --- |
| 1 | F1-C2-C4-C5 -178°; C2 on C4 equatorial; C9 on C8 equatorial; C11 on C12 axial | 0.00 |
| 2 | F1-C2-C4-C5 -44°; C2 on C4 axial; C9 on C8 axial; C11 on C12 equatorial | 3.93 |
| 3 | F1-C2-C4-C5 48°; C2 on C4 axial; C9 on C8 axial; C11 on C12 equatorial | 4.65 |
| 4 | F1-C2-C4-C5 53° | 6.01 |
| 5 | F1-C2-C4-C5 -170°; C2 on C4 axial; C9 on C8 axial; C11 on C12 equatorial | 7.39 |

### FC(F)[C@@H]1CCC[C@@H]2COC[C@H]21

| conformer | shape | relative energy (kcal/mol) |
| --- | --- | --- |
| 1 | F1-C2-C4-C5 -177°; C2 on C4 equatorial; C9 on C8 equatorial; C11 on C12 equatorial | 0.00 |
| 2 | F1-C2-C4-C5 62° | 5.06 |

### FC(F)[C@@H]1CCC[C@H]2COC[C@@H]21

| conformer | shape | relative energy (kcal/mol) |
| --- | --- | --- |
| 1 | F1-C2-C4-C5 -168°; C2 on C4 axial; C9 on C8 equatorial; C11 on C12 equatorial | 0.00 |
| 2 | F1-C2-C4-C5 -57° | 3.93 |